**Reaction thermochemistry (calculated, isolated molecules, 298.15 K, ±3 kJ/mol)**

reaction	ΔH (kJ/mol)	ΔG (kJ/mol)
COc1ccc(SC)nc1 + OO (hydrogen peroxide) → COc1ccc(S(C)=O)nc1 + O (water)	-209.3	-202.5
COc1ccc(SC)nc1 + O[N+](=O)[O-] (nitric acid) → COc1cnc(SC)cc1[N+](=O)[O-] + O (water)	-95.1	-90.0
COc1ccc(SC)nc1 + ClCl (chlorine) → COc1ccc(SCCl)nc1 + Cl (hydrogen chloride)	-110.4	-106.6
COc1ccc(SC)nc1 + ClCl (chlorine) → CSc1ccc(OCCl)cn1 + Cl (hydrogen chloride)	-124.6	-121.6
COc1ccc(SC)nc1 + ClCl (chlorine) → COc1cnc(SC)cc1Cl + Cl (hydrogen chloride)	-115.2	-112.8
COc1ccc(SC)nc1 + O[N+](=O)[O-] (nitric acid) → COc1cnc(SC)c([N+](=O)[O-])c1 + O (water)	-112.3	-103.5
COc1ccc(SC)nc1 + ClCl (chlorine) → COc1cnc(SC)c(Cl)c1 + Cl (hydrogen chloride)	-118.8	-115.6
CN(C)N1CCCCC1=O + ClCl (chlorine) → CN(C)N1CCCC(Cl)C1=O + Cl (hydrogen chloride)	-115.7	-112.7
CN(C)N1CCCCC1=O + ClCl (chlorine) → CN(CCl)N1CCCCC1=O + Cl (hydrogen chloride)	-126.7	-123.6